Computed vibrations of CC(C)[C@H]1NC(=O)[C@@H]1CO, C7H13NO2 (gas phase, harmonic):

Vibrational wavenumbers, cm⁻¹: 72, 79, 104, 151, 172, 225, 240, 253, 289, 351, 366, 435, 444, 493, 501, 581, 728, 766, 831, 877, 930, 937, 965, 997, 1036, 1059, 1079, 1111, 1153, 1169, 1192, 1198, 1213, 1255, 1273, 1313, 1337, 1357, 1382, 1390, 1408, 1420, 1426, 1451, 1494, 1501, 1513, 1519, 1523, 1833, 2994, 3019, 3027, 3029, 3036, 3090, 3100, 3103, 3105, 3115, 3118, 3613, 3763
Zero-point energy: 523.4 kJ/mol
Entropy at 298.15 K (vibrations below 60 cm^-1 counted as 60): 426.5 J/(mol K)
Rotational constants (GHz): 2.199, 0.872, 0.667